Calculated electron affinities of radicals (isolated molecules, 298.15 K, from a machine-learned potential, ±1.8 kJ/mol)

radical: anion, electron affinity (kJ/mol)
CC([O])=CC1CCC1: CC([O-])=CC1CCC1, 169
CC([O])=CCO: CC([O-])=CCO, 195
CC([O])=CN: CC([O-])=CN, 102
CC(O)=C[NH]: CC(O)=C[NH-], 68
CC([O])=CN(C)C: CC([O-])=CN(C)C, 108
CC([O])=COC(F)(F)F: CC([O-])=COC(F)(F)F, 206